Conformers, computed (gas phase, atoms numbered as in the SMILES, hydrogens last, machine-learned potential, ±0.1 kcal/mol)

**CC(=O)Nc1cccc2nnccc12**

conformer	shape	relative energy (kcal/mol)
1	C1-C2-N4-C5 179°; C2-N4-C5-C6 2°	0.00
2	C1-C2-N4-C5 -170°; C2-N4-C5-C6 119°	0.82
3	C1-C2-N4-C5 3°; C2-N4-C5-C6 -103°	1.63
4	C1-C2-N4-C5 2°; C2-N4-C5-C6 -59°	1.70

**COC[P@H]C(C)C**

conformer	shape	relative energy (kcal/mol)
1	C1-O2-C3-P4 -180°; O2-C3-P4-C5 48°; C3-P4-C5-C6 73°	0.00
2	C1-O2-C3-P4 73°; O2-C3-P4-C5 37°; C3-P4-C5-C6 -166°	0.41
3	C1-O2-C3-P4 -75°; O2-C3-P4-C5 -89°; C3-P4-C5-C6 73°	1.25
4	C1-O2-C3-P4 179°; O2-C3-P4-C5 49°; C3-P4-C5-C6 -75°	1.35
5	C1-O2-C3-P4 -178°; O2-C3-P4-C5 50°; C3-P4-C5-C6 156°	1.70